Computed conformers (isolated molecules, atoms numbered as in the SMILES, hydrogens last, ±0.1 kcal/mol)

CC(=O)C[C@@H](N)C(=O)NCC(N)=O

{"conformer": "1", "shape": "C1-C2-C4-C5 -164°; C2-C4-C5-N6 -66°; C4-C5-N6-H20 -75°; C4-C5-C7-O8 34°; C5-C7-N9-C10 177°; hydrogen bond N6-H···O3 2.24 Å; hydrogen bond N12-H···O8 2.00 Å", "delta_e_kcal_per_mol": 0.00}
{"conformer": "2", "shape": "C1-C2-C4-C5 -158°; C2-C4-C5-N6 -67°; C4-C5-N6-H20 -75°; C4-C5-C7-O8 32°; C5-C7-N9-C10 178°; hydrogen bond N6-H···O3 2.23 Å; hydrogen bond N12-H···O8 2.00 Å", "delta_e_kcal_per_mol": 0.00}
{"conformer": "3", "shape": "C1-C2-C4-C5 177°; C2-C4-C5-N6 177°; C4-C5-N6-H20 68°; C4-C5-C7-O8 -49°; C5-C7-N9-C10 -178°; hydrogen bond N12-H···O3 2.05 Å", "delta_e_kcal_per_mol": 1.95}
{"conformer": "4", "shape": "C1-C2-C4-C5 -155°; C2-C4-C5-N6 -67°; C4-C5-N6-H20 -74°; C4-C5-C7-O8 31°; C5-C7-N9-C10 175°; hydrogen bond N6-H···O3 2.21 Å; hydrogen bond N9-H···N6 2.15 Å", "delta_e_kcal_per_mol": 2.35}
{"conformer": "5", "shape": "C1-C2-C4-C5 177°; C2-C4-C5-N6 67°; C4-C5-N6-H20 -173°; C4-C5-C7-O8 71°; C5-C7-N9-C10 179°; hydrogen bond N6-H···O3 2.27 Å", "delta_e_kcal_per_mol": 3.05}

N[C@@H](/C=N/O)[C@H]1C[C@@H](B(O)O)C[C@@H]1C#Cc1cncnn1

{"conformer": "1", "shape": "H22-N1-C2-C3 56°; N1-C2-C3-N4 -116°; C3-N4-O5-H26 -180°; N1-C2-C6-C7 60°; C7-C8-B9-O10 77°", "delta_e_kcal_per_mol": 0.00}
{"conformer": "2", "shape": "H22-N1-C2-C3 53°; N1-C2-C3-N4 -126°; C3-N4-O5-H26 -179°; N1-C2-C6-C7 -62°; C7-C8-B9-O10 154°", "delta_e_kcal_per_mol": 1.55}
{"conformer": "3", "shape": "H22-N1-C2-C3 -57°; N1-C2-C3-N4 11°; C3-N4-O5-H26 177°; N1-C2-C6-C7 60°; C7-C8-B9-O10 75°", "delta_e_kcal_per_mol": 2.22}
{"conformer": "4", "shape": "H22-N1-C2-C3 -43°; N1-C2-C3-N4 5°; C3-N4-O5-H26 179°; N1-C2-C6-C7 -56°; C7-C8-B9-O10 -121°", "delta_e_kcal_per_mol": 2.47}
{"conformer": "5", "shape": "H22-N1-C2-C3 -176°; N1-C2-C3-N4 -128°; C3-N4-O5-H26 -179°; N1-C2-C6-C7 176°; C7-C8-B9-O10 -5°", "delta_e_kcal_per_mol": 3.47}

N[C@@H](/C=N/O)[C@H]1C[C@@H](B(O)O)C[C@H]1C#Cc1cncnn1

{"conformer": "1", "shape": "H22-N1-C2-C3 63°; N1-C2-C3-N4 -124°; C3-N4-O5-H26 -179°; N1-C2-C6-C7 62°; C7-C8-B9-O10 -153°; hydrogen bond O11-H···N21 2.28 Å", "delta_e_kcal_per_mol": 0.00}
{"conformer": "2", "shape": "H22-N1-C2-C3 59°; N1-C2-C3-N4 -115°; C3-N4-O5-H26 -180°; N1-C2-C6-C7 59°; C7-C8-B9-O10 157°", "delta_e_kcal_per_mol": 2.25}
{"conformer": "3", "shape": "H22-N1-C2-C3 64°; N1-C2-C3-N4 105°; C3-N4-O5-H26 -179°; N1-C2-C6-C7 56°; C7-C8-B9-O10 84°", "delta_e_kcal_per_mol": 2.32}
{"conformer": "4", "shape": "H22-N1-C2-C3 57°; N1-C2-C3-N4 -117°; C3-N4-O5-H26 180°; N1-C2-C6-C7 -56°; C7-C8-B9-O10 31°", "delta_e_kcal_per_mol": 2.79}
{"conformer": "5", "shape": "H22-N1-C2-C3 65°; N1-C2-C3-N4 61°; C3-N4-O5-H26 179°; N1-C2-C6-C7 64°; C7-C8-B9-O10 22°", "delta_e_kcal_per_mol": 3.40}

N[C@@H](/C=N/O)[C@H]1C[C@H](B(O)O)C[C@@H]1C#Cc1cncnn1

{"conformer": "1", "shape": "H22-N1-C2-C3 -175°; N1-C2-C3-N4 -124°; C3-N4-O5-H26 -177°; N1-C2-C6-C7 66°; C7-C8-B9-O10 142°", "delta_e_kcal_per_mol": 0.00}
{"conformer": "2", "shape": "H22-N1-C2-C3 60°; N1-C2-C3-N4 11°; C3-N4-O5-H26 177°; N1-C2-C6-C7 62°; C7-C8-B9-O10 -163°", "delta_e_kcal_per_mol": 0.75}
{"conformer": "3", "shape": "H22-N1-C2-C3 -66°; N1-C2-C3-N4 -127°; C3-N4-O5-H26 -176°; N1-C2-C6-C7 65°; C7-C8-B9-O10 -29°", "delta_e_kcal_per_mol": 1.65}
{"conformer": "4", "shape": "H22-N1-C2-C3 -173°; N1-C2-C3-N4 -134°; C3-N4-O5-H26 -178°; N1-C2-C6-C7 -173°; C7-C8-B9-O10 -153°", "delta_e_kcal_per_mol": 3.89}
{"conformer": "5", "shape": "H22-N1-C2-C3 -174°; N1-C2-C3-N4 -128°; C3-N4-O5-H26 -179°; N1-C2-C6-C7 -174°; C7-C8-B9-O10 150°", "delta_e_kcal_per_mol": 4.26}

CC(C)OB(O)[C@@H](S)O[C@@]1([N+](=O)[O-])NS[C@@H](SC=O)[C@H]1C#N

{"conformer": "1", "shape": "C1-C2-O4-B5 -85°; C2-O4-B5-O6 -2°; O4-B5-O6-H30 177°; O4-B5-C7-S8 64°; B5-C7-S8-H32 -168°; hydrogen bond O6-H···O9 2.22 Å", "delta_e_kcal_per_mol": 0.00}
{"conformer": "2", "shape": "C1-C2-O4-B5 -76°; C2-O4-B5-O6 -9°; O4-B5-O6-H30 1°; O4-B5-C7-S8 160°; B5-C7-S8-H32 -162°", "delta_e_kcal_per_mol": 6.81}
{"conformer": "3", "shape": "C1-C2-O4-B5 149°; C2-O4-B5-O6 -177°; O4-B5-O6-H30 3°; O4-B5-C7-S8 107°; B5-C7-S8-H32 41°", "delta_e_kcal_per_mol": 6.98}
{"conformer": "4", "shape": "C1-C2-O4-B5 3°; C2-O4-B5-O6 8°; O4-B5-O6-H30 -2°; O4-B5-C7-S8 -53°; B5-C7-S8-H32 40°", "delta_e_kcal_per_mol": 13.75}

CC(C)OB(O)[C@@H](S)O[C@]1([N+](=O)[O-])NS[C@@H](SC=O)[C@H]1C#N

{"conformer": "1", "shape": "C1-C2-O4-B5 -159°; C2-O4-B5-O6 174°; O4-B5-O6-H30 -1°; O4-B5-C7-S8 -107°; B5-C7-S8-H32 51°", "delta_e_kcal_per_mol": 0.00}
{"conformer": "2", "shape": "C1-C2-O4-B5 84°; C2-O4-B5-O6 1°; O4-B5-O6-H30 1°; O4-B5-C7-S8 107°; B5-C7-S8-H32 45°", "delta_e_kcal_per_mol": 0.59}
{"conformer": "3", "shape": "C1-C2-O4-B5 155°; C2-O4-B5-O6 -2°; O4-B5-O6-H30 0°; O4-B5-C7-S8 21°; B5-C7-S8-H32 -161°", "delta_e_kcal_per_mol": 0.82}
{"conformer": "4", "shape": "C1-C2-O4-B5 -148°; C2-O4-B5-O6 -176°; O4-B5-O6-H30 175°; O4-B5-C7-S8 78°; B5-C7-S8-H32 -137°; hydrogen bond O6-H···O9 2.19 Å; hydrogen bond N14-H···O13 2.18 Å", "delta_e_kcal_per_mol": 3.66}
{"conformer": "5", "shape": "C1-C2-O4-B5 135°; C2-O4-B5-O6 7°; O4-B5-O6-H30 3°; O4-B5-C7-S8 117°; B5-C7-S8-H32 -157°", "delta_e_kcal_per_mol": 4.93}